# Conformers, calculated (gas phase, atoms numbered as in the SMILES, hydrogens last, ±0.004 eV)

## C/C(=C\Cc1ccccc1)c1ccc(C)cc1

conformer	shape	relative energy (eV)
1	C2-C3-C4-C5 -118°; C3-C4-C5-C6 -112°; C1-C2-C11-C12 -32°	0.000
2	C2-C3-C4-C5 -103°; C3-C4-C5-C6 -141°; C1-C2-C11-C12 31°	0.004
3	C2-C3-C4-C5 -115°; C3-C4-C5-C6 -124°; C1-C2-C11-C12 -144°	0.007
4	C2-C3-C4-C5 -111°; C3-C4-C5-C6 71°; C1-C2-C11-C12 36°	0.011
5	C2-C3-C4-C5 -156°; C3-C4-C5-C6 -110°; C1-C2-C11-C12 27°	0.038

## C/C(=C\Cc1ccccc1)c1ccncc1

conformer	shape	relative energy (eV)
1	C2-C3-C4-C5 125°; C3-C4-C5-C6 125°; C1-C2-C11-C12 32°	0.000
2	C2-C3-C4-C5 -125°; C3-C4-C5-C6 -100°; C1-C2-C11-C12 -30°	0.005
3	C2-C3-C4-C5 -105°; C3-C4-C5-C6 49°; C1-C2-C11-C12 -151°	0.007
4	C2-C3-C4-C5 119°; C3-C4-C5-C6 -67°; C1-C2-C11-C12 152°	0.011
5	C2-C3-C4-C5 -76°; C3-C4-C5-C6 150°; C1-C2-C11-C12 -29°	0.037